**Calculated conformers (gas phase, atoms numbered as in the SMILES, hydrogens last, ±0.004 eV)**

C=C[C@@H]1C[C@@H]1CC#N

conformer	shape	ΔE (eV)
1	C1-C2-C3-C4 -20°; C4-C5-C6-C7 -152°	0.000
2	C1-C2-C3-C4 -15°; C4-C5-C6-C7 81°	0.013
3	C1-C2-C3-C4 -154°; C4-C5-C6-C7 -11°	0.029
4	C1-C2-C3-C4 145°; C4-C5-C6-C7 -156°	0.071
5	C1-C2-C3-C4 147°; C4-C5-C6-C7 88°	0.096

CCc1cccc(C(=O)NCS(C)(=O)=O)c1

conformer	shape	ΔE (eV)
1	C1-C2-C3-C4 86°; C6-C7-C8-O9 159°; C7-C8-N10-C11 -175°; C8-N10-C11-S12 95°; N10-C11-S12-C13 -69°	0.000
2	C1-C2-C3-C4 -96°; C6-C7-C8-O9 161°; C7-C8-N10-C11 -176°; C8-N10-C11-S12 96°; N10-C11-S12-C13 -68°	0.000
3	C1-C2-C3-C4 -92°; C6-C7-C8-O9 -152°; C7-C8-N10-C11 -172°; C8-N10-C11-S12 98°; N10-C11-S12-C13 -68°	0.002
4	C1-C2-C3-C4 91°; C6-C7-C8-O9 23°; C7-C8-N10-C11 -174°; C8-N10-C11-S12 97°; N10-C11-S12-C13 -68°	0.007

CC(=O)[C@@H](Br)CS

conformer	shape	ΔE (eV)
1	C1-C2-C4-Br5 78°; C2-C4-C6-S7 69°; C4-C6-S7-H14 -75°	0.000
2	C1-C2-C4-Br5 83°; C2-C4-C6-S7 69°; C4-C6-S7-H14 80°	0.051
3	C1-C2-C4-Br5 73°; C2-C4-C6-S7 171°; C4-C6-S7-H14 66°	0.082
4	C1-C2-C4-Br5 -11°; C2-C4-C6-S7 -60°; C4-C6-S7-H14 -67°	0.100
5	C1-C2-C4-Br5 42°; C2-C4-C6-S7 -64°; C4-C6-S7-H14 75°	0.115

O=C[C@@H](S)/C=C/C(F)F

conformer	shape	ΔE (eV)
1	O1-C2-C3-S4 -109°; C2-C3-S4-H12 58°; C2-C3-C5-C6 130°; C5-C6-C7-F8 -121°	0.000
2	O1-C2-C3-S4 -113°; C2-C3-S4-H12 62°; C2-C3-C5-C6 127°; C5-C6-C7-F8 -9°	0.031
3	O1-C2-C3-S4 108°; C2-C3-S4-H12 -56°; C2-C3-C5-C6 126°; C5-C6-C7-F8 125°	0.043
4	O1-C2-C3-S4 109°; C2-C3-S4-H12 -56°; C2-C3-C5-C6 125°; C5-C6-C7-F8 -7°	0.045
5	O1-C2-C3-S4 -118°; C2-C3-S4-H12 -165°; C2-C3-C5-C6 129°; C5-C6-C7-F8 -120°	0.062